## Calculated bond dissociation enthalpies (isolated molecules, 298.15 K, ±3 kJ/mol)

### C#CCC(C)(C)c1cc(N(C)C)c2ccccc2c1O

| bond | radicals formed | bond dissociation enthalpy (kJ/mol) |
| --- | --- | --- |
| C-H | [C]#CCC(C)(C)c1cc(N(C)C)c2ccccc2c1O + hydrogen atom ([H]) | 555.3 |
| C-C | [C]#C + [CH2]C(C)(C)c1cc(N(C)C)c2ccccc2c1O | 530.2 |
| C-H | C#CCC(C)(C)c1cc(N(C)C)c2cc[c]cc2c1O + hydrogen atom ([H]) | 472.2 |
| C-H | C#CCC(C)(C)c1cc(N(C)C)c2c[c]ccc2c1O + hydrogen atom ([H]) | 472.0 |
| C-H | C#CCC(C)(C)c1cc(N(C)C)c2[c]cccc2c1O + hydrogen atom ([H]) | 471.6 |
| C-H | C#CCC(C)(C)c1[c]c(N(C)C)c2ccccc2c1O + hydrogen atom ([H]) | 461.4 |
| C-H | C#CCC(C)(C)c1cc(N(C)C)c2ccc[c]c2c1O + hydrogen atom ([H]) | 460.0 |
| C-O | C#CCC(C)(C)c1[c]c2ccccc2c(N(C)C)c1 + hydroxyl radical ([OH]) | 448.9 |
| C-H | C#CCC([CH2])(C)c1cc(N(C)C)c2ccccc2c1O + hydrogen atom ([H]) | 426.9 |
| C-C | C#CC[C](C)C + CN(C)c1c[c]c(O)c2ccccc12 | 407.9 |
| C-N | C#CCC(C)(C)c1c[c]c2ccccc2c1O + C[N]C | 393.4 |
| C-H | C#CCC(C)(C)c1cc(N([CH2])C)c2ccccc2c1O + hydrogen atom ([H]) | 383.3 |
| C-H | C#C[CH]C(C)(C)c1cc(N(C)C)c2ccccc2c1O + hydrogen atom ([H]) | 375.5 |
| C-C | C#CC[C](C)c1cc(N(C)C)c2ccccc2c1O + methyl radical ([CH3]) | 314.1 |
| O-H | C#CCC(C)(C)c1cc(N(C)C)c2ccccc2c1[O] + hydrogen atom ([H]) | 305.4 |
| C-C | C#C[CH2] + C[C](C)c1cc(N(C)C)c2ccccc2c1O | 274.6 |
| C-N | C#CCC(C)(C)c1cc([N]C)c2ccccc2c1O + methyl radical ([CH3]) | 265.9 |

### C#CCC(C)(CN)n1nc(N)c([Si](C)(C)C)n1

| bond | radicals formed | bond dissociation enthalpy (kJ/mol) |
| --- | --- | --- |
| C-H | [C]#CCC(C)(CN)n1nc(N)c([Si](C)(C)C)n1 + hydrogen atom ([H]) | 556.4 |
| C-C | [C]#C + [CH2]C(C)(CN)n1nc(N)c([Si](C)(C)C)n1 | 533.6 |
| C-Si | C#CCC(C)(CN)n1n[c]c(N)n1 + C[Si](C)C | 475.6 |
| C-N | C#CCC(C)(CN)n1n[c]c([Si](C)(C)C)n1 + amino radical ([NH2]) | 462.6 |
| C-H | C#CCC([CH2])(CN)n1nc(N)c([Si](C)(C)C)n1 + hydrogen atom ([H]) | 432.8 |
| C-H | C#CCC(C)(CN)n1nc(N)c([Si]([CH2])(C)C)n1 + hydrogen atom ([H]) | 421.3 |
| N-H | C#CCC(C)(C[NH])n1nc(N)c([Si](C)(C)C)n1 + hydrogen atom ([H]) | 421.3 |
| C-H | C#CCC(C)([CH]N)n1nc(N)c([Si](C)(C)C)n1 + hydrogen atom ([H]) | 388.7 |
| C-Si | C#CCC(C)(CN)n1nc(N)c([Si](C)C)n1 + methyl radical ([CH3]) | 384.0 |
| C-H | C#C[CH]C(C)(CN)n1nc(N)c([Si](C)(C)C)n1 + hydrogen atom ([H]) | 382.8 |
| N-H | C#CCC(C)(CN)n1nc([NH])c([Si](C)(C)C)n1 + hydrogen atom ([H]) | 374.4 |
| C-N | C#CCC([CH2])(C)n1nc(N)c([Si](C)(C)C)n1 + amino radical ([NH2]) | 374.1 |
| C-N | C#CC[C](C)CN + C[Si](C)(C)C1=N[N]N=C1N | 353.2 |
| C-C | C#CC[C](CN)n1nc(N)c([Si](C)(C)C)n1 + methyl radical ([CH3]) | 353.2 |
| C-C | C#CC[C](C)n1nc(N)c([Si](C)(C)C)n1 + [CH2]N | 322.6 |
| C-C | C#C[CH2] + C[C](CN)n1nc(N)c([Si](C)(C)C)n1 | 300.6 |

### C#CCC(C)C(Cc1nnsc1NCCl)C(C)(C)CCl

| bond | radicals formed | bond dissociation enthalpy (kJ/mol) |
| --- | --- | --- |
| C-H | [C]#CCC(C)C(Cc1nnsc1NCCl)C(C)(C)CCl + hydrogen atom ([H]) | 560.5 |
| C-C | [C]#C + [CH2]C(C)C(Cc1nnsc1NCCl)C(C)(C)CCl | 533.8 |
| C-C | C#CCC(C)C([CH2])C(C)(C)CCl + ClCNc1[c]nns1 | 468.0 |
| C-N | C#CCC(C)C(Cc1[c]snn1)C(C)(C)CCl + [NH]CCl | 456.9 |
| C-H | C#CCC(C)C(Cc1nnsc1NCCl)C([CH2])(C)CCl + hydrogen atom ([H]) | 423.6 |
| C-H | C#CCC([CH2])C(Cc1nnsc1NCCl)C(C)(C)CCl + hydrogen atom ([H]) | 423.0 |
| C-H | C#CCC(C)C(Cc1nnsc1NCCl)C(C)(C)[CH]Cl + hydrogen atom ([H]) | 405.8 |
| C-H | C#CCC(C)[C](Cc1nnsc1NCCl)C(C)(C)CCl + hydrogen atom ([H]) | 404.6 |
| C-H | C#CCC(C)C(Cc1nnsc1N[CH]Cl)C(C)(C)CCl + hydrogen atom ([H]) | 396.4 |
| C-H | C#CC[C](C)C(Cc1nnsc1NCCl)C(C)(C)CCl + hydrogen atom ([H]) | 393.1 |
| C-H | C#C[CH]C(C)C(Cc1nnsc1NCCl)C(C)(C)CCl + hydrogen atom ([H]) | 374.0 |
| C-H | C#CCC(C)C([CH]c1nnsc1NCCl)C(C)(C)CCl + hydrogen atom ([H]) | 373.0 |
| N-H | C#CCC(C)C(Cc1nnsc1[N]CCl)C(C)(C)CCl + hydrogen atom ([H]) | 372.0 |
| C-Cl | C#CCC(C)C(Cc1nnsc1NCCl)C([CH2])(C)C + chlorine atom ([Cl]) | 358.5 |
| C-C | C#CC[CH]C(Cc1nnsc1NCCl)C(C)(C)CCl + methyl radical ([CH3]) | 356.2 |
| C-C | C#CC[CH]C + CC(C)([CH]Cc1nnsc1NCCl)CCl | 349.0 |
| C-C | C#CCC(C)C(Cc1nnsc1NCCl)[C](C)CCl + methyl radical ([CH3]) | 343.3 |
| C-C | C#CCC(C)C(Cc1nnsc1NCCl)[C](C)C + [CH2]Cl | 336.0 |
| C-Cl | C#CCC(C)C(Cc1nnsc1N[CH2])C(C)(C)CCl + chlorine atom ([Cl]) | 325.5 |
| C-C | C#CCC(C)[CH]Cc1nnsc1NCCl + C[C](C)CCl | 323.3 |
| C-C | C#C[CH2] + C[CH]C(Cc1nnsc1NCCl)C(C)(C)CCl | 318.8 |
| C-C | C#CCC(C)[CH]C(C)(C)CCl + [CH2]c1nnsc1NCCl | 317.2 |
| C-N | C#CCC(C)C(Cc1nnsc1[NH])C(C)(C)CCl + [CH2]Cl | 299.9 |

### C#CCC(C)c1cccc([Si](C)(C)C)n1

| bond | radicals formed | bond dissociation enthalpy (kJ/mol) |
| --- | --- | --- |
| C-H | [C]#CCC(C)c1cccc([Si](C)(C)C)n1 + hydrogen atom ([H]) | 556.6 |
| C-C | [C]#C + [CH2]C(C)c1cccc([Si](C)(C)C)n1 | 529.9 |
| C-H | C#CCC(C)c1[c]ccc([Si](C)(C)C)n1 + hydrogen atom ([H]) | 470.8 |
| C-H | C#CCC(C)c1cc[c]c([Si](C)(C)C)n1 + hydrogen atom ([H]) | 469.8 |
| C-H | C#CCC(C)c1c[c]cc([Si](C)(C)C)n1 + hydrogen atom ([H]) | 464.2 |
| C-H | C#CCC([CH2])c1cccc([Si](C)(C)C)n1 + hydrogen atom ([H]) | 428.2 |
| C-H | C#CCC(C)c1cccc([Si]([CH2])(C)C)n1 + hydrogen atom ([H]) | 423.5 |
| C-C | C#CC[CH]C + C[Si](C)(C)c1ccc[c]n1 | 415.0 |
| C-Si | C#CCC(C)c1ccc[c]n1 + C[Si](C)C | 407.1 |
| C-Si | C#CCC(C)c1cccc([Si](C)C)n1 + methyl radical ([CH3]) | 384.4 |
| C-H | C#C[CH]C(C)c1cccc([Si](C)(C)C)n1 + hydrogen atom ([H]) | 376.0 |
| C-H | C#CC[C](C)c1cccc([Si](C)(C)C)n1 + hydrogen atom ([H]) | 372.7 |
| C-C | C#CC[CH]c1cccc([Si](C)(C)C)n1 + methyl radical ([CH3]) | 331.5 |
| C-C | C#C[CH2] + C[CH]c1cccc([Si](C)(C)C)n1 | 281.1 |

### C#CCC(Cc1ccn[nH]1)(C1CCCCC1C)N1CCSC1

| bond | radicals formed | bond dissociation enthalpy (kJ/mol) |
| --- | --- | --- |
| C-H | [C]#CCC(Cc1ccn[nH]1)(C1CCCCC1C)N1CCSC1 + hydrogen atom ([H]) | 564.1 |
| C-C | [C]#C + [CH2]C(Cc1ccn[nH]1)(C1CCCCC1C)N1CCSC1 | 523.9 |
| C-H | C#CCC(Cc1[c]cn[nH]1)(C1CCCCC1C)N1CCSC1 + hydrogen atom ([H]) | 510.2 |
| C-H | C#CCC(Cc1c[c]n[nH]1)(C1CCCCC1C)N1CCSC1 + hydrogen atom ([H]) | 498.3 |
| C-C | C#CCC([CH2])(C1CCCCC1C)N1CCSC1 + [c]1ccn[nH]1 | 481.2 |
| N-H | C#CCC(CC1=CC=N[N]1)(C1CCCCC1C)N1CCSC1 + hydrogen atom ([H]) | 460.7 |
| C-H | C#CCC(Cc1ccn[nH]1)(C1CCCCC1[CH2])N1CCSC1 + hydrogen atom ([H]) | 426.5 |
| C-H | C#CCC(Cc1ccn[nH]1)(C1C[CH]CCC1C)N1CCSC1 + hydrogen atom ([H]) | 423.0 |
| C-H | C#CCC(Cc1ccn[nH]1)(C1CCC[CH]C1C)N1CCSC1 + hydrogen atom ([H]) | 421.3 |
| C-H | C#CCC(Cc1ccn[nH]1)(C1CC[CH]CC1C)N1CCSC1 + hydrogen atom ([H]) | 420.7 |
| C-H | C#CCC(Cc1ccn[nH]1)(C1[CH]CCCC1C)N1CCSC1 + hydrogen atom ([H]) | 414.9 |
| C-H | C#CCC(Cc1ccn[nH]1)(C1CCCC[C]1C)N1CCSC1 + hydrogen atom ([H]) | 407.2 |
| C-H | C#CCC(Cc1ccn[nH]1)(C1CCCCC1C)N1C[CH]SC1 + hydrogen atom ([H]) | 395.0 |
| C-H | C#CCC(Cc1ccn[nH]1)([C]1CCCCC1C)N1CCSC1 + hydrogen atom ([H]) | 391.7 |
| C-H | C#CCC(Cc1ccn[nH]1)(C1CCCCC1C)N1[CH]CSC1 + hydrogen atom ([H]) | 384.9 |
| C-H | C#C[CH]C(Cc1ccn[nH]1)(C1CCCCC1C)N1CCSC1 + hydrogen atom ([H]) | 374.0 |
| C-H | C#CCC(Cc1ccn[nH]1)(C1CCCCC1C)N1[CH]SCC1 + hydrogen atom ([H]) | 369.3 |
| C-C | C#CCC(Cc1ccn[nH]1)(C1[CH]CCCC1)N1CCSC1 + methyl radical ([CH3]) | 365.7 |
| C-H | C#CCC([CH]c1ccn[nH]1)(C1CCCCC1C)N1CCSC1 + hydrogen atom ([H]) | 357.6 |
| C-C | C#CC[C](Cc1ccn[nH]1)N1CCSC1 + CC1[CH]CCCC1 | 301.5 |
| C-N | C#CC[C](Cc1ccn[nH]1)C1CCCCC1C + C1CSC[N]1 | 292.2 |
| C-C | C#CC[C](C1CCCCC1C)N1CCSC1 + [CH2]c1ccn[nH]1 | 282.5 |
| C-C | C#C[CH2] + CC1CCCCC1[C](Cc1ccn[nH]1)N1CCSC1 | 278.8 |

### C#CCC1CCCCOC1

| bond | radicals formed | bond dissociation enthalpy (kJ/mol) |
| --- | --- | --- |
| C-H | [C]#CCC1CCCCOC1 + hydrogen atom ([H]) | 556.8 |
| C-C | [C]#C + [CH2]C1CCCCOC1 | 524.5 |
| C-H | C#CCC1C[CH]CCOC1 + hydrogen atom ([H]) | 406.6 |
| C-H | C#CCC1[CH]CCCOC1 + hydrogen atom ([H]) | 405.1 |
| C-H | C#CCC1CC[CH]COC1 + hydrogen atom ([H]) | 405.0 |
| C-H | C#CC[C]1CCCCOC1 + hydrogen atom ([H]) | 401.3 |
| C-H | C#CCC1CCC[CH]OC1 + hydrogen atom ([H]) | 392.7 |
| C-H | C#CCC1[CH]OCCCC1 + hydrogen atom ([H]) | 392.2 |
| C-H | C#C[CH]C1CCCCOC1 + hydrogen atom ([H]) | 374.3 |
| C-C | C#C[CH2] + [CH]1CCCCOC1 | 315.4 |

### C#CCC1CNC1C

| bond | radicals formed | bond dissociation enthalpy (kJ/mol) |
| --- | --- | --- |
| C-H | [C]#CCC1CNC1C + hydrogen atom ([H]) | 557.1 |
| C-C | [C]#C + [CH2]C1CNC1C | 519.0 |
| C-H | C#CC[C]1CNC1C + hydrogen atom ([H]) | 423.4 |
| C-H | C#CCC1CNC1[CH2] + hydrogen atom ([H]) | 422.1 |
| N-H | C#CCC1C[N]C1C + hydrogen atom ([H]) | 393.5 |
| C-H | C#CCC1[CH]NC1C + hydrogen atom ([H]) | 391.8 |
| C-H | C#CCC1CN[C]1C + hydrogen atom ([H]) | 390.1 |
| C-H | C#C[CH]C1CNC1C + hydrogen atom ([H]) | 368.3 |
| C-C | C#CCC1[CH]NC1 + methyl radical ([CH3]) | 361.1 |
| C-C | C#C[CH2] + CC1[CH]CN1 | 340.1 |